Calculated forces (±0.9 kJ/mol/Å), one bond to hydrogen stretched or pressed. Atoms in the order of the SMILES, hydrogens last

molecule	bond	relaxed length (Å)	length (Å)	force on H, away from its neighbour (kJ/mol/Å)	energy above the relaxed shape (kJ/mol)
C#CCCC(=O)C(=O)CP(C)C	C12–H24	1.090	1.198	-256.1	15.4
CN(/C=C/[C@H]1CO1)CCC#N	C5–H17	1.085	1.411	-427.2	95.2